**Bond strengths of C#Cc1nc(Cc2ccccc2)cs1 (calculated, isolated molecules, 298.15 K, ±2 kJ/mol)**

bond	radicals formed	bond dissociation enthalpy (kJ/mol)
C-H	C#Cc1nc([CH]c2ccccc2)cs1 + hydrogen atom ([H])	340.1
C-C	C#Cc1nc([CH2])cs1 + phenyl radical ([c]1ccccc1)	383.1
C-C	C#Cc1n[c]cs1 + benzyl radical ([CH2]c1ccccc1)	394.0
C-H	C#Cc1nc(Cc2[c]cccc2)cs1 + hydrogen atom ([H])	470.2
C-H	C#Cc1nc(Cc2c[c]ccc2)cs1 + hydrogen atom ([H])	470.7
C-H	C#Cc1nc(Cc2cc[c]cc2)cs1 + hydrogen atom ([H])	472.1
C-H	C#Cc1nc(Cc2ccccc2)[c]s1 + hydrogen atom ([H])	494.8
C-H	[C]#Cc1nc(Cc2ccccc2)cs1 + hydrogen atom ([H])	543.6
C-C	[C]#C + [c]1nc(Cc2ccccc2)cs1	568.0